Bond strengths of CN(C)c1ccncc1-c1ccccc1, calculated (gas phase, 298.15 K, from a machine-learned potential, ±3 kJ/mol)

bond	radicals formed	bond dissociation enthalpy (kJ/mol)
C-N	methyl radical, [CH3] + C[N]c1ccncc1-c1ccccc1	304.5
C-N	C[N]C + [c]1ccncc1-c1ccccc1	394.2
C-C	CN(C)c1[c]cncc1 + phenyl radical, [c]1ccccc1	478.8
C-H	[CH2]N(C)c1ccncc1-c1ccccc1 + hydrogen atom, [H]	381.8
C-H	CN(C)c1[c]cncc1-c1ccccc1 + hydrogen atom, [H]	469.5
C-H	CN(C)c1c[c]ncc1-c1ccccc1 + hydrogen atom, [H]	448.3
C-H	CN(C)c1ccn[c]c1-c1ccccc1 + hydrogen atom, [H]	448.7
C-H	CN(C)c1ccncc1-c1[c]cccc1 + hydrogen atom, [H]	472.3
C-H	CN(C)c1ccncc1-c1c[c]ccc1 + hydrogen atom, [H]	470.5
C-H	CN(C)c1ccncc1-c1cc[c]cc1 + hydrogen atom, [H]	472.3